**Isomers, calculated (isolated molecules, 298.15 K)**

**C18H26ClNO (±0.013 eV)**

| isomer | ΔH relative to the lowest isomer listed (eV) |
| --- | --- |
| CO[C@H]1CC[C@H](Cl)[C@H]2CC[C@H](CNc3ccccc3)C[C@H]21 | 0.416 |
| CO[C@H]1CC[C@H](Cl)[C@@H]2CC[C@H](CNc3ccccc3)C[C@@H]21 | 0.305 |
| CO[C@H]1CC[C@H](Cl)[C@H]2CC[C@@H](CNc3ccccc3)C[C@H]21 | 0.001 |
| CO[C@H]1CC[C@H](Cl)[C@H]2CC[C@@H](CNc3ccccc3)C[C@@H]21 | 0.000 |

**C18H27N3S (±0.014 eV)**

| isomer | ΔH relative to the lowest isomer listed (eV) |
| --- | --- |
| C#C[C@H]1Cc2nc(C)sc2[C@@H]2C[C@H](N(C)CN(C)C)CC[C@@H]12 | 0.000 |
| C#C[C@H]1Cc2nc(C)sc2[C@H]2C[C@H](N(C)CN(C)C)CC[C@H]12 | 0.210 |
| C#C[C@H]1Cc2nc(C)sc2[C@H]2C[C@@H](N(C)CN(C)C)CC[C@@H]12 | 0.090 |
| C#C[C@H]1Cc2nc(C)sc2[C@@H]2C[C@H](N(C)CN(C)C)CC[C@H]12 | 0.048 |

**C5H10BN3O2 (±0.02 eV)**

| isomer | ΔH relative to the lowest isomer listed (eV) |
| --- | --- |
| CN(C)c1cc(B(O)O)n[nH]1 | 1.141 |
| CC(C)OB(O)n1cncn1 | 0.000 |
| N#CN1CNCC[C@H]1B(O)O | 1.193 |

**C9H13NO2 (±0.01 eV)**

| isomer | ΔH relative to the lowest isomer listed (eV) |
| --- | --- |
| NC[C@@H]1C=C[C@H](CC(=O)O)C=C1 | 0.000 |
| NC[C@@H]1C=C[C@@H](CC(=O)O)C=C1 | 0.000 |

**C14H24N2O4S2 (±0.014 eV)**

| isomer | ΔH relative to the lowest isomer listed (eV) |
| --- | --- |
| CNc1c[nH]cc1S(=O)(=O)[C@H]1CCS[C@](C)(O)[C@@]1(C)CCO | 0.086 |
| CNc1c[nH]cc1S(=O)(=O)[C@H]1CCS[C@@](C)(O)[C@@]1(C)CCO | 0.081 |
| CNc1c[nH]cc1S(=O)(=O)[C@H]1CCS[C@@](C)(O)[C@]1(C)CCO | 0.175 |
| CNc1c[nH]cc1S(=O)(=O)[C@H]1CCS[C@](C)(O)[C@]1(C)CCO | 0.000 |

**C6H7F3O3 (±0.01 eV)**

| isomer | ΔH relative to the lowest isomer listed (eV) |
| --- | --- |
| O[C@H](/C=C\[C@@H]1CO1)OC(F)(F)F | 0.084 |
| O[C@H](/C=C/[C@H]1CO1)OC(F)(F)F | 0.010 |
| O[C@H](/C=C/[C@@H]1CO1)OC(F)(F)F | 0.000 |
| O[C@H](/C=C\[C@H]1CO1)OC(F)(F)F | 0.057 |